Conformers of CNS(=O)(=O)c1cccc(Cl)c1 (calculated, gas phase, atoms numbered as in the SMILES, hydrogens last, ±0.1 kcal/mol)

conformer  shape                               relative energy (kcal/mol)
1          C1-N2-S3-O4 177°; N2-S3-C6-C7 85°   0.00
2          C1-N2-S3-O4 51°; N2-S3-C6-C7 96°    0.05
3          C1-N2-S3-O4 -28°; N2-S3-C6-C7 77°   0.89
4          C1-N2-S3-O4 162°; N2-S3-C6-C7 109°  0.90